# Computed bonds broken and formed (gas phase, 298.15 K, bond dissociation enthalpies in kJ/mol, machine-learned potential, ±3 kJ/mol)

C=CC(OCC=CO)c1ccncc1 + C (methane) → C=CC(C)OCC=CO + c1ccncc1 (pyridine); broken C-C in C=CC(OCC=CO)c1ccncc1 356.5, C-H in C (methane) 438.0; formed C-C in C=CC(C)OCC=CO 296.5, C-H in c1ccncc1 (pyridine) 468.2; ΔH 794.5 - 764.7 = 29.8 kJ/mol

C=CC(OCC=COC(F)(F)F)c1ccccc1 + N (ammonia) → C=CC(OCN)c1ccccc1 + C=COC(F)(F)F; broken C-C in C=CC(OCC=COC(F)(F)F)c1ccccc1 426.0, N-H in N (ammonia) 448.6; formed C-N in C=CC(OCN)c1ccccc1 370.1, C-H in C=COC(F)(F)F 481.0; ΔH 874.6 - 851.1 = 23.5 kJ/mol

C=CC(OCC=CP(C)C)OC(F)(F)F + N (ammonia) → C=CN + CP(C)C=CCOCOC(F)(F)F; broken C-C in C=CC(OCC=CP(C)C)OC(F)(F)F 419.6, N-H in N (ammonia) 448.6; formed C-N in C=CN 427.3, C-H in CP(C)C=CCOCOC(F)(F)F 411.9; ΔH 868.2 - 839.2 = 29.0 kJ/mol